A relaxed molecule: calculated positions (Å); atoms in the order of the SMILES, hydrogens last

## CC#C[C@@H]1C=C[C@H](CC(C)=O)C=C1

C1: at (1.711, 2.446, 3.710)
C2: at (1.376, 2.330, 2.294)
C3: at (1.099, 2.231, 1.123)
C4: at (0.750, 2.086, -0.298)
C5: at (-0.698, 1.705, -0.456)
C6: at (-1.110, 0.599, -1.072)
C7: at (-0.186, -0.427, -1.659)
C8: at (-0.359, -1.776, -0.954)
C9: at (-1.707, -2.426, -1.183)
C10: at (-2.061, -3.559, -0.256)
O11: at (-2.455, -2.060, -2.063)
C12: at (1.248, 0.001, -1.585)
C13: at (1.672, 1.105, -0.973)
H14: at (0.984, 1.914, 4.323)
H15: at (2.695, 2.024, 3.910)
H16: at (1.719, 3.489, 4.024)
H17: at (0.897, 3.067, -0.764)
H18: at (-1.421, 2.392, -0.034)
H19: at (-2.170, 0.398, -1.158)
H20: at (-0.465, -0.583, -2.706)
H21: at (-0.185, -1.669, 0.119)
H22: at (0.394, -2.487, -1.312)
H23: at (-1.222, -4.244, -0.145)
H24: at (-2.935, -4.087, -0.627)
H25: at (-2.276, -3.149, 0.732)
H26: at (1.976, -0.657, -2.048)
H27: at (2.728, 1.336, -0.939)